Computed conformers of CC(=O)NNCSc1nonc1Cl (isolated molecules, atoms numbered as in the SMILES, hydrogens last, ±0.004 eV)

| conformer | shape | relative energy (eV) |
| --- | --- | --- |
| 1 | C1-C2-N4-N5 -169°; C2-N4-N5-C6 -105°; N4-N5-C6-S7 56°; N5-C6-S7-C8 67°; C6-S7-C8-N9 9° | 0.000 |
| 2 | C1-C2-N4-N5 13°; C2-N4-N5-C6 103°; N4-N5-C6-S7 57°; N5-C6-S7-C8 68°; C6-S7-C8-N9 -3° | 0.104 |
| 3 | C1-C2-N4-N5 174°; C2-N4-N5-C6 100°; N4-N5-C6-S7 -79°; N5-C6-S7-C8 76°; C6-S7-C8-N9 34° | 0.119 |
| 4 | C1-C2-N4-N5 169°; C2-N4-N5-C6 101°; N4-N5-C6-S7 -61°; N5-C6-S7-C8 174°; C6-S7-C8-N9 4° | 0.121 |
| 5 | C1-C2-N4-N5 176°; C2-N4-N5-C6 78°; N4-N5-C6-S7 68°; N5-C6-S7-C8 50°; C6-S7-C8-N9 -118° | 0.153 |